Calculated positions (Å), relaxed molecules. Atoms in the order of the SMILES, hydrogens last

atom x y z
O1 -2.431 -3.434 0.504
C2 -1.437 -2.762 -0.257
C3 -0.684 -1.721 0.556
C4 -1.583 -0.763 1.322
S5 -2.931 -0.006 0.358
S6 -2.011 0.694 -1.313
C7 -1.373 2.292 -0.735
O8 -0.407 2.196 0.279
C9 0.813 1.652 -0.021
C10 1.636 1.409 1.076
C11 2.898 0.867 0.888
C12 3.348 0.560 -0.393
C13 2.522 0.804 -1.480
C14 1.250 1.349 -1.307
H15 -3.213 -2.879 0.505
H16 -0.743 -3.525 -0.602
H17 -1.885 -2.299 -1.139
H18 -0.050 -2.222 1.290
H19 -0.024 -1.162 -0.111
H20 -1.002 0.030 1.785
H21 -2.125 -1.298 2.104
H22 -2.192 2.856 -0.302
H23 -0.993 2.806 -1.622
H24 1.270 1.656 2.064
H25 3.530 0.684 1.746
H26 4.329 0.133 -0.540
H27 2.858 0.569 -2.480
H28 0.626 1.516 -2.170

Bonds of each atom but hydrogen, with their lengths:
O1: C2 1.421, H15 0.959
C2: O1 1.421, C3 1.520, H16 1.088, H17 1.092
C3: C2 1.520, C4 1.521, H18 1.092, H19 1.092
C4: C3 1.521, S5 1.822, H20 1.087, H21 1.092
S5: C4 1.822, S6 2.032
S6: S5 2.032, C7 1.815
C7: S6 1.815, O8 1.404, H22 1.085, H23 1.093
O8: C7 1.404, C9 1.369
C9: O8 1.369, C10 1.393, C14 1.392
C10: C9 1.393, C11 1.386, H24 1.082
C11: C10 1.386, C12 1.392, H25 1.081
C12: C11 1.392, C13 1.387, H26 1.080
C13: C12 1.387, C14 1.395, H27 1.081
C14: C9 1.392, C13 1.395, H28 1.078

Aromatic bonds: C9:C10, C9:C14, C10:C11, C11:C12, C12:C13, C13:C14

SMILES: OCCCSSCOc1ccccc1


atom x y z
C1 -4.379 0.986 2.524
S2 -2.793 1.668 3.035
O3 -2.614 2.936 2.294
C4 -1.799 0.441 2.234
C5 -0.946 0.811 1.271
C6 -0.056 -0.102 0.590
C7 0.778 0.284 -0.397
C8 1.658 -0.629 -1.093
C9 2.486 -0.267 -2.092
B10 3.402 -1.279 -2.827
O11 3.376 -2.590 -2.431
O12 4.189 -0.805 -3.840
H13 -4.410 0.977 1.437
H14 -4.488 -0.017 2.932
H15 -5.148 1.641 2.927
H16 -1.877 -0.570 2.618
H17 -0.935 1.859 0.985
H18 -0.074 -1.144 0.891
H19 0.795 1.325 -0.700
H20 1.630 -1.668 -0.781
H21 2.500 0.776 -2.393
H22 3.959 -3.174 -2.916
H23 4.741 -1.458 -4.271

Bonds of each atom but hydrogen, with their lengths:
C1: S2 1.800, H13 1.087, H14 1.088, H15 1.088
S2: C1 1.800, O3 1.480, C4 1.771
O3: S2 1.480
C4: S2 1.771, C5 1.339, H16 1.084
C5: C4 1.339, C6 1.445, H17 1.086
C6: C5 1.445, C7 1.349, H18 1.085
C7: C6 1.349, C8 1.447, H19 1.084
C8: C7 1.447, C9 1.347, H20 1.085
C9: C8 1.347, B10 1.550, H21 1.086
B10: C9 1.550, O11 1.370, O12 1.368
O11: B10 1.370, H22 0.957
O12: B10 1.368, H23 0.958

Double bonds: S2=O3, C4=C5, C6=C7, C8=C9

SMILES: C[S@](=O)/C=C/C=C/C=C/B(O)O


atom x y z
O1 2.416 1.214 0.799
C2 2.007 0.292 0.157
O3 2.760 -0.338 -0.779
C4 2.002 -1.404 -1.380
C5 0.537 -1.035 -1.158
C6 0.025 -0.089 -2.228
Cl7 -0.053 -0.907 -3.814
C8 0.631 -0.350 0.211
C9 -0.461 0.616 0.608
C10 -0.525 1.091 2.077
C11 -2.065 1.014 1.986
C12 -1.898 0.070 0.774
H13 2.259 -2.338 -0.881
H14 2.285 -1.461 -2.426
H15 -0.095 -1.922 -1.135
H16 0.679 0.774 -2.349
H17 -0.981 0.253 -2.008
H18 0.693 -1.136 0.974
H19 -0.461 1.486 -0.052
H20 -0.129 0.324 2.743
H21 -0.059 2.042 2.317
H22 -2.492 1.969 1.685
H23 -2.608 0.638 2.849
H24 -2.590 0.172 -0.059
H25 -1.877 -0.974 1.090

Bonds of each atom but hydrogen, with their lengths:
O1: C2 1.196
C2: O1 1.196, O3 1.356, C8 1.519
O3: C2 1.356, C4 1.439
C4: O3 1.439, C5 1.527, H13 1.090, H14 1.085
C5: C4 1.527, C6 1.517, C8 1.534, H15 1.089
C6: C5 1.517, Cl7 1.786, H16 1.090, H17 1.085
Cl7: C6 1.786
C8: C2 1.519, C5 1.534, C9 1.511, H18 1.097
C9: C8 1.511, C10 1.545, C12 1.546, H19 1.092
C10: C9 1.545, C11 1.545, H20 1.090, H21 1.086
C11: C10 1.545, C12 1.545, H22 1.089, H23 1.087
C12: C9 1.546, C11 1.545, H24 1.088, H25 1.091

Double bond: O1=C2

SMILES: O=C1OC[C@H](CCl)[C@@H]1C1CCC1


atom x y z
C1 -1.516 3.270 -0.536
O2 -0.820 2.166 -0.003
C3 0.208 1.741 -0.867
C4 0.917 0.564 -0.262
C5 1.083 0.452 1.214
C6 0.122 -0.477 0.494
C7 0.486 -1.883 0.334
C8 -0.371 -2.915 0.333
C9 0.126 -4.277 0.156
O10 -0.571 -5.270 0.146
H11 -1.973 3.019 -1.497
H12 -0.849 4.126 -0.676
H13 -2.295 3.534 0.173
H14 -0.215 1.465 -1.842
H15 0.921 2.560 -1.032
H16 1.723 0.181 -0.874
H17 1.996 0.020 1.598
H18 0.627 1.218 1.822
H19 -0.927 -0.258 0.629
H20 1.544 -2.097 0.202
H21 -1.437 -2.782 0.462
H22 1.222 -4.359 0.023

Bonds of each atom but hydrogen, with their lengths:
C1: O2 1.410, H11 1.093, H12 1.094, H13 1.086
O2: C1 1.410, C3 1.409
C3: O2 1.409, C4 1.501, H14 1.098, H15 1.098
C4: C3 1.501, C5 1.490, C6 1.512, H16 1.082
C5: C4 1.490, C6 1.518, H17 1.081, H18 1.079
C6: C4 1.512, C5 1.518, C7 1.461, H19 1.080
C7: C6 1.461, C8 1.341, H20 1.087
C8: C7 1.341, C9 1.461, H21 1.082
C9: C8 1.461, O10 1.213, H22 1.107
O10: C9 1.213

Double bonds: C7=C8, C9=O10

SMILES: COC[C@H]1C[C@@H]1/C=C/C=O


atom x y z
C1 -2.857 -0.113 1.868
S2 -1.739 -1.108 0.931
O3 -2.444 -2.273 0.483
O4 -0.536 -1.254 1.699
C5 -1.382 -0.117 -0.514
C6 -0.855 1.246 -0.226
C7 0.425 1.637 -0.330
C8 1.570 0.809 -0.689
C9 1.873 -0.489 -0.352
C10 3.106 -0.925 -0.900
C11 3.727 0.043 -1.638
S12 2.820 1.491 -1.665
H13 -3.748 0.082 1.277
H14 -2.358 0.805 2.166
H15 -3.109 -0.707 2.745
H16 -0.667 -0.729 -1.068
H17 -2.319 -0.078 -1.070
H18 -1.585 1.998 0.045
H19 0.634 2.687 -0.166
H20 1.259 -1.078 0.313
H21 3.520 -1.909 -0.744
H22 4.665 -0.018 -2.162

Bonds of each atom but hydrogen, with their lengths:
C1: S2 1.766, H13 1.087, H14 1.087, H15 1.089
S2: C1 1.766, O3 1.434, O4 1.435, C5 1.788
O3: S2 1.434
O4: S2 1.435
C5: S2 1.788, C6 1.489, H16 1.092, H17 1.090
C6: C5 1.489, C7 1.342, H18 1.083
C7: C6 1.342, C8 1.458, H19 1.083
C8: C7 1.458, C9 1.375, S12 1.726
C9: C8 1.375, C10 1.418, H20 1.080
C10: C9 1.418, C11 1.366, H21 1.079
C11: C10 1.366, S12 1.709, H22 1.076
S12: C8 1.726, C11 1.709

Double bonds: S2=O3, S2=O4, C6=C7
Aromatic bonds: C8:C9, C8:S12, C9:C10, C10:C11, C11:S12

SMILES: CS(=O)(=O)C/C=C\c1cccs1


atom x y z
C1 -1.698 2.405 1.460
O2 -1.206 1.951 0.220
C3 0.183 1.684 0.258
C4 0.527 0.955 -1.019
C5 -0.080 -0.438 -1.087
Si6 -1.934 -0.634 -0.738
O7 0.558 -1.299 -0.100
C8 1.716 -1.880 -0.479
C9 2.260 -2.744 0.620
O10 2.225 -1.719 -1.558
H11 -2.763 2.580 1.342
H12 -1.210 3.337 1.759
H13 -1.539 1.655 2.241
H14 0.420 1.065 1.131
H15 0.743 2.621 0.344
H16 0.157 1.540 -1.863
H17 1.610 0.874 -1.126
H18 0.131 -0.858 -2.072
H19 -2.732 0.297 -1.553
H20 -2.242 -0.512 0.696
H21 -2.265 -2.017 -1.152
H22 2.368 -2.158 1.530
H23 3.216 -3.153 0.317
H24 1.557 -3.549 0.827

Bonds of each atom but hydrogen, with their lengths:
C1: O2 1.409, H11 1.086, H12 1.094, H13 1.094
O2: C1 1.409, C3 1.415
C3: O2 1.415, C4 1.510, H14 1.096, H15 1.095
C4: C3 1.510, C5 1.521, H16 1.092, H17 1.091
C5: C4 1.521, Si6 1.897, O7 1.457, H18 1.091
Si6: C5 1.897, H19 1.472, H20 1.472, H21 1.481
O7: C5 1.457, C8 1.350
C8: O7 1.350, C9 1.500, O10 1.204
C9: C8 1.500, H22 1.088, H23 1.083, H24 1.089
O10: C8 1.204

Double bond: C8=O10

SMILES: COCC[C@H]([SiH3])OC(C)=O


atom x y z
C1 0.450 -2.747 1.284
C2 -0.522 -1.865 1.508
C3 -0.471 -0.398 1.159
N4 -1.598 -0.119 0.282
C5 -1.893 1.197 -0.011
C6 -2.609 1.610 -1.069
C7 -3.150 0.653 -2.070
F8 -2.118 -0.129 -2.631
C9 0.874 0.038 0.611
C10 1.101 0.164 -0.758
C11 2.360 0.526 -1.229
C12 3.401 0.765 -0.341
C13 3.177 0.648 1.028
C14 1.920 0.289 1.497
H15 1.389 -2.455 0.834
H16 0.322 -3.785 1.551
H17 -1.456 -2.186 1.953
H18 -0.650 0.165 2.081
H19 -1.655 -0.746 -0.508
H20 -1.512 1.913 0.707
H21 -2.795 2.665 -1.195
H22 -3.844 -0.061 -1.623
H23 -3.642 1.164 -2.894
H24 0.295 -0.004 -1.459
H25 2.523 0.624 -2.293
H26 4.377 1.047 -0.710
H27 3.980 0.839 1.728
H28 1.749 0.193 2.562

Bonds of each atom but hydrogen, with their lengths:
C1: C2 1.331, H15 1.081, H16 1.079
C2: C1 1.331, C3 1.509, H17 1.083
C3: C2 1.509, N4 1.455, C9 1.516, H18 1.095
N4: C3 1.455, C5 1.380, H19 1.010
C5: N4 1.380, C6 1.343, H20 1.083
C6: C5 1.343, C7 1.487, H21 1.079
C7: C6 1.487, F8 1.411, H22 1.091, H23 1.087
F8: C7 1.411
C9: C3 1.516, C10 1.393, C14 1.394
C10: C9 1.393, C11 1.392, H24 1.081
C11: C10 1.392, C12 1.389, H25 1.081
C12: C11 1.389, C13 1.392, H26 1.081
C13: C12 1.392, C14 1.389, H27 1.082
C14: C9 1.394, C13 1.389, H28 1.083

Double bonds: C1=C2, C5=C6
Aromatic bonds: C9:C10, C9:C14, C10:C11, C11:C12, C12:C13, C13:C14

SMILES: C=C[C@H](N/C=C\CF)c1ccccc1


atom x y z
C1 -1.638 -0.625 1.400
O2 -0.996 0.631 1.553
C3 0.397 0.503 1.659
C4 1.042 0.122 0.377
C5 1.855 -0.564 -0.348
C6 1.099 0.517 -1.078
C7 -0.029 0.107 -1.955
O8 -0.690 -0.893 -1.836
O9 -0.242 1.003 -2.941
H10 -1.321 -1.126 0.483
H11 -1.427 -1.267 2.260
H12 -2.703 -0.426 1.353
H13 0.669 -0.227 2.429
H14 0.775 1.480 1.963
H15 2.595 -1.329 -0.482
H16 1.596 1.432 -1.382
H17 -0.985 0.663 -3.455

Bonds of each atom but hydrogen, with their lengths:
C1: O2 1.419, H10 1.092, H11 1.094, H12 1.084
O2: C1 1.419, C3 1.403
C3: O2 1.403, C4 1.485, H13 1.095, H14 1.091
C4: C3 1.485, C5 1.287, C6 1.509
C5: C4 1.287, C6 1.508, H15 1.073
C6: C4 1.509, C5 1.508, C7 1.486, H16 1.085
C7: C6 1.486, O8 1.205, O9 1.349
O8: C7 1.205
O9: C7 1.349, H17 0.965

Double bonds: C4=C5, C7=O8

SMILES: COCC1=C[C@H]1C(=O)O